# Tautomeric equilibria (computed, gas phase, 298.15 K, ±3 kJ/mol)

tautomer A	tautomer B	ΔH (A to B) (kJ/mol)	ΔG (A to B) (kJ/mol)
O=CCC(CCO)COc1ccccc1	OC=CC(CCO)COc1ccccc1	49	49